Vibrations (calculated, gas phase, harmonic):

C=C[C@@H](S/C=C\CC#N)c1ccc(C#N)cc1, C14H12N2S:

Frequencies (harmonic, cm-1): 6, 21, 33, 46, 67, 83, 119, 125, 151, 159, 194, 203, 250, 297, 350, 356, 394, 407, 413, 474, 520, 539, 551, 566, 588, 600, 653, 702, 731, 757, 774, 820, 836, 855, 870, 930, 956, 958, 962, 970, 982, 993, 1021, 1040, 1048, 1090, 1128, 1198, 1199, 1218, 1219, 1226, 1257, 1297, 1316, 1322, 1333, 1366, 1385, 1442, 1451, 1469, 1545, 1612, 1659, 1663, 1686, 2282, 2300, 3032, 3048, 3093, 3153, 3159, 3164, 3180, 3187, 3193, 3210, 3211, 3248
Zero-point energy: 579.7 kJ/mol
Entropy at 298.15 K (vibrations below 60 cm^-1 counted as 60): 558.3 J/(mol K)
Rotational constants (GHz): 0.445, 0.312, 0.207

CC(=O)OC(=S)CO, C4H6O3S:

Frequencies (harmonic, cm-1): 47, 54, 111, 120, 167, 248, 307, 346, 386, 470, 551, 571, 672, 742, 853, 994, 1017, 1068, 1129, 1157, 1208, 1258, 1292, 1327, 1410, 1454, 1478, 1486, 1494, 1863, 3002, 3059, 3067, 3144, 3187, 3694
Zero-point energy: 265.8 kJ/mol
Entropy at 298.15 K (vibrations below 60 cm^-1 counted as 60): 400.9 J/(mol K)
Rotational constants (GHz): 3.283, 1.059, 0.882

NS(=O)(=O)c1ccnc(C(F)F)c1NC(=O)c1ccc[nH]1, C11H10F2N4O3S:

Frequencies (harmonic, cm-1): 28, 42, 45, 69, 83, 89, 111, 137, 162, 172, 198, 221, 239, 281, 292, 305, 339, 374, 399, 409, 471, 485, 500, 510, 529, 560, 574, 575, 585, 622, 636, 649, 662, 688, 728, 751, 764, 789, 829, 834, 870, 893, 896, 900, 907, 942, 988, 996, 1065, 1071, 1099, 1110, 1128, 1129, 1139, 1180, 1191, 1224, 1246, 1272, 1292, 1313, 1350, 1381, 1402, 1425, 1434, 1459, 1482, 1486, 1499, 1548, 1587, 1596, 1617, 1624, 1714, 3146, 3195, 3219, 3243, 3262, 3279, 3447, 3623, 3625, 3661
Zero-point energy: 579.5 kJ/mol
Entropy at 298.15 K (vibrations below 60 cm^-1 counted as 60): 578.8 J/(mol K)
Rotational constants (GHz): 0.379, 0.256, 0.172

C=C[C@@H](OC(=O)Cc1cccs1)[N+](=O)[O-], C9H9NO4S:

Frequencies (harmonic, cm-1): 13, 26, 40, 48, 79, 94, 101, 148, 216, 249, 287, 330, 347, 380, 460, 496, 545, 570, 586, 602, 628, 656, 700, 712, 754, 777, 819, 848, 872, 910, 917, 926, 950, 974, 1009, 1024, 1056, 1061, 1098, 1147, 1198, 1207, 1256, 1299, 1309, 1319, 1330, 1388, 1398, 1399, 1454, 1465, 1482, 1584, 1637, 1696, 1826, 3065, 3115, 3130, 3162, 3205, 3210, 3226, 3256, 3259
Zero-point energy: 456.5 kJ/mol
Entropy at 298.15 K (vibrations below 60 cm^-1 counted as 60): 510.3 J/(mol K)
Rotational constants (GHz): 1.061, 0.326, 0.289